## Calculated geometry (isolated molecules, Å, at the energy minimum)

21
C8H8N2O3
C 0.86 0.14 0.54
C 0.95 -2.33 -0.75
H -0.59 1.97 -0.79
O -2.69 -0.35 -0.70
C 0.06 -0.09 -0.59
H -1.94 1.96 2.03
N -0.09 2.05 1.80
C 0.12 -1.33 -1.22
H 1.84 1.91 1.43
H -0.76 0.99 -2.25
C 0.89 1.43 1.27
H 2.35 -0.67 1.84
H 2.42 -2.87 0.73
C 1.76 -2.10 0.36
C -0.82 0.98 -1.16
H -0.49 -1.50 -2.09
C 1.72 -0.86 0.99
H 0.98 -3.29 -1.25
N -2.29 0.78 -0.88
O -1.30 1.37 1.62
O -2.98 1.79 -0.92

Structure: O=[N+]([O-])Cc1ccccc1/C=N\O